## Conformers (calculated, isolated molecules, atoms numbered as in the SMILES, hydrogens last, ±0.1 kcal/mol)

### ON[C@H]1CCCc2cc(CCc3ccccc3)ccc21

conformer	shape	relative energy (kcal/mol)
1	H21-O1-N2-C3 -127°; O1-N2-C3-C4 78°; C8-C9-C10-C11 93°; C9-C10-C11-C12 -61°; C10-C11-C12-C13 -84°	0.00
2	H21-O1-N2-C3 -125°; O1-N2-C3-C4 79°; C8-C9-C10-C11 -87°; C9-C10-C11-C12 179°; C10-C11-C12-C13 -87°	1.10
3	H21-O1-N2-C3 -113°; O1-N2-C3-C4 -56°; C8-C9-C10-C11 -90°; C9-C10-C11-C12 62°; C10-C11-C12-C13 -94°	1.20
4	H21-O1-N2-C3 -112°; O1-N2-C3-C4 -57°; C8-C9-C10-C11 -81°; C9-C10-C11-C12 -62°; C10-C11-C12-C13 -84°	1.59
5	H21-O1-N2-C3 -125°; O1-N2-C3-C4 172°; C8-C9-C10-C11 -94°; C9-C10-C11-C12 61°; C10-C11-C12-C13 -91°	2.17

### ON[C@H]1CCN(C(F)F)c2c(F)cccc2[C@H](C(F)F)S1

conformer	shape	relative energy (kcal/mol)
1	H22-O1-N2-C3 -126°; O1-N2-C3-C4 176°; C5-N6-C7-F8 -45°; C16-C17-C18-F19 51°	0.00
2	H22-O1-N2-C3 47°; O1-N2-C3-C4 173°; C5-N6-C7-F8 -45°; C16-C17-C18-F19 -77°	0.24
3	H22-O1-N2-C3 103°; O1-N2-C3-C4 157°; C5-N6-C7-F8 -45°; C16-C17-C18-F19 165°	2.34
4	H22-O1-N2-C3 110°; O1-N2-C3-C4 -90°; C5-N6-C7-F8 65°; C16-C17-C18-F19 -70°	2.45
5	H22-O1-N2-C3 124°; O1-N2-C3-C4 54°; C5-N6-C7-F8 -44°; C16-C17-C18-F19 163°	2.57

### ON[C@H]1CCN(Cn2ncnn2)C[C@H]1Cl

conformer	shape	relative energy (kcal/mol)
1	H16-O1-N2-C3 -127°; O1-N2-C3-C4 -179°; C5-N6-C7-N8 -65°; N6-C7-N8-N9 -85°; N2 on C3 equatorial; C7 on N6 equatorial; Cl15 on C14 axial	0.00
2	H16-O1-N2-C3 -128°; O1-N2-C3-C4 74°; C5-N6-C7-N8 64°; N6-C7-N8-N9 85°; N2 on C3 axial; C7 on N6 equatorial; Cl15 on C14 equatorial	0.71
3	H16-O1-N2-C3 129°; O1-N2-C3-C4 -67°; C5-N6-C7-N8 64°; N6-C7-N8-N9 84°; N2 on C3 axial; C7 on N6 equatorial; Cl15 on C14 equatorial	2.94
4	H16-O1-N2-C3 -128°; O1-N2-C3-C4 77°; C5-N6-C7-N8 -65°; N6-C7-N8-N9 -84°; N2 on C3 equatorial; C7 on N6 equatorial; Cl15 on C14 axial	3.14
5	H16-O1-N2-C3 124°; O1-N2-C3-C4 60°; C5-N6-C7-N8 65°; N6-C7-N8-N9 84°; N2 on C3 axial; C7 on N6 equatorial; Cl15 on C14 equatorial	4.10

### ON[C@H]1CCN(Cn2ncnn2)C[C@@H]1Cl

conformer	shape	relative energy (kcal/mol)
1	H16-O1-N2-C3 126°; O1-N2-C3-C4 -71°; C5-N6-C7-N8 -64°; N6-C7-N8-N9 -83°; N2 on C3 equatorial; C7 on N6 equatorial; Cl15 on C14 equatorial	0.00
2	H16-O1-N2-C3 122°; O1-N2-C3-C4 -71°; C5-N6-C7-N8 67°; N6-C7-N8-N9 83°; N2 on C3 equatorial; C7 on N6 axial; Cl15 on C14 equatorial	1.30
3	H16-O1-N2-C3 103°; O1-N2-C3-C4 147°; C5-N6-C7-N8 -63°; N6-C7-N8-N9 -84°; N2 on C3 equatorial; C7 on N6 equatorial; Cl15 on C14 equatorial	2.50
4	H16-O1-N2-C3 125°; O1-N2-C3-C4 -71°; C5-N6-C7-N8 73°; N6-C7-N8-N9 77°; N2 on C3 equatorial; C7 on N6 equatorial; Cl15 on C14 equatorial	2.78
5	H16-O1-N2-C3 -123°; O1-N2-C3-C4 -177°; C5-N6-C7-N8 66°; N6-C7-N8-N9 -85°; N2 on C3 axial; C7 on N6 equatorial; Cl15 on C14 axial	2.95

### ON[C@H]1CCN[C@]2(S)NCN[C@@H]2C1

conformer	shape	relative energy (kcal/mol)
1	H14-O1-N2-C3 -128°; O1-N2-C3-C4 72°; N6-C7-S8-H22 -48°	0.00
2	H14-O1-N2-C3 123°; O1-N2-C3-C4 63°; N6-C7-S8-H22 49°	1.15
3	H14-O1-N2-C3 126°; O1-N2-C3-C4 165°; N6-C7-S8-H22 75°	1.51
4	H14-O1-N2-C3 -126°; O1-N2-C3-C4 -56°; N6-C7-S8-H22 75°	1.66
5	H14-O1-N2-C3 130°; O1-N2-C3-C4 162°; N6-C7-S8-H22 -60°	2.48

### ON[C@H]1CCN[C@@]2(S)NCN[C@H]2C1

conformer	shape	relative energy (kcal/mol)
1	H14-O1-N2-C3 103°; O1-N2-C3-C4 174°; N6-C7-S8-H22 45°	0.00
2	H14-O1-N2-C3 127°; O1-N2-C3-C4 163°; N6-C7-S8-H22 66°	0.64
3	H14-O1-N2-C3 125°; O1-N2-C3-C4 49°; N6-C7-S8-H22 62°	2.18
4	H14-O1-N2-C3 100°; O1-N2-C3-C4 170°; N6-C7-S8-H22 38°; hydrogen bond O1-H···N11 2.23 Å	2.31
5	H14-O1-N2-C3 123°; O1-N2-C3-C4 58°; N6-C7-S8-H22 -160°; hydrogen bond N2-H···N9 2.26 Å	2.57